Computed conformers (gas phase, atoms numbered as in the SMILES, hydrogens last, machine-learned potential, ±0.004 eV):

**CC[C@]1(CSc2cc[nH]n2)[C@@H]2[C@H](C)[C@H](C)CC[C@@H]2[C@@H]1S(C)(=O)=O**

conformer	shape	energy above the lowest (eV)
1	C1-C2-C3-C4 -45°; C2-C3-C4-S5 -178°; C3-C4-S5-C6 -94°; C4-S5-C6-C7 -68°; C18-C19-S20-C21 167°	0.000
2	C1-C2-C3-C4 -47°; C2-C3-C4-S5 -55°; C3-C4-S5-C6 -79°; C4-S5-C6-C7 147°; C18-C19-S20-C21 60°	0.020
3	C1-C2-C3-C4 58°; C2-C3-C4-S5 174°; C3-C4-S5-C6 94°; C4-S5-C6-C7 -140°; C18-C19-S20-C21 71°; C3 on C11 axial; C13 on C12 equatorial; C15 on C14 axial; C19 on C18 equatorial	0.046
4	C1-C2-C3-C4 -47°; C2-C3-C4-S5 -53°; C3-C4-S5-C6 -77°; C4-S5-C6-C7 145°; C18-C19-S20-C21 165°	0.076
5	C1-C2-C3-C4 54°; C2-C3-C4-S5 67°; C3-C4-S5-C6 -84°; C4-S5-C6-C7 -77°; C18-C19-S20-C21 174°; C3 on C11 axial; C13 on C12 equatorial; C15 on C14 axial; C19 on C18 equatorial	0.092

**CC[C@]1(CSc2cc[nH]n2)[C@@H]2[C@H](C)[C@@H](C)CC[C@H]2[C@@H]1S(C)(=O)=O**

conformer	shape	energy above the lowest (eV)
1	C1-C2-C3-C4 -52°; C2-C3-C4-S5 -70°; C3-C4-S5-C6 92°; C4-S5-C6-C7 75°; C18-C19-S20-C21 69°; C3 on C11 equatorial; C13 on C12 axial; C15 on C14 axial; C19 on C18 equatorial	0.000
2	C1-C2-C3-C4 -47°; C2-C3-C4-S5 -63°; C3-C4-S5-C6 -173°; C4-S5-C6-C7 -179°; C18-C19-S20-C21 67°	0.101
3	C1-C2-C3-C4 -52°; C2-C3-C4-S5 -72°; C3-C4-S5-C6 94°; C4-S5-C6-C7 -124°; C18-C19-S20-C21 66°	0.114
4	C1-C2-C3-C4 46°; C2-C3-C4-S5 53°; C3-C4-S5-C6 90°; C4-S5-C6-C7 -169°; C18-C19-S20-C21 79°	0.120

**CC(=O)OC/C=C/CC(N)=O**

conformer	shape	energy above the lowest (eV)
1	C1-C2-O4-C5 -179°; C2-O4-C5-C6 72°; O4-C5-C6-C7 -121°; C6-C7-C8-C9 -108°; C7-C8-C9-N10 15°; hydrogen bond N10-H···O3 2.20 Å	0.000
2	C1-C2-O4-C5 180°; C2-O4-C5-C6 -75°; O4-C5-C6-C7 -8°; C6-C7-C8-C9 -104°; C7-C8-C9-N10 20°	0.033
3	C1-C2-O4-C5 180°; C2-O4-C5-C6 -176°; O4-C5-C6-C7 -119°; C6-C7-C8-C9 -110°; C7-C8-C9-N10 33°	0.109
4	C1-C2-O4-C5 -180°; C2-O4-C5-C6 -78°; O4-C5-C6-C7 -117°; C6-C7-C8-C9 118°; C7-C8-C9-N10 -91°	0.130
5	C1-C2-O4-C5 180°; C2-O4-C5-C6 -77°; O4-C5-C6-C7 -113°; C6-C7-C8-C9 -122°; C7-C8-C9-N10 95°	0.134

**C[Si](C)(C)C[C@H](O)[C@@H](O)c1ccco1**

conformer	shape	energy above the lowest (eV)
1	C1-Si2-C5-C6 -42°; Si2-C5-C6-O7 -52°; C5-C6-O7-H27 -167°; C5-C6-C8-O9 173°; C6-C8-O9-H29 83°; hydrogen bond O7-H···O9 2.18 Å	0.000
2	C1-Si2-C5-C6 -161°; Si2-C5-C6-O7 -53°; C5-C6-O7-H27 -172°; C5-C6-C8-O9 178°; C6-C8-O9-H29 -178°; hydrogen bond O7-H···O9 2.20 Å	0.015
3	C1-Si2-C5-C6 80°; Si2-C5-C6-O7 -54°; C5-C6-O7-H27 -167°; C5-C6-C8-O9 171°; C6-C8-O9-H29 -176°; hydrogen bond O7-H···O9 2.10 Å	0.046
4	C1-Si2-C5-C6 47°; Si2-C5-C6-O7 42°; C5-C6-O7-H27 -169°; C5-C6-C8-O9 175°; C6-C8-O9-H29 80°; hydrogen bond O7-H···O9 2.20 Å	0.055
5	C1-Si2-C5-C6 79°; Si2-C5-C6-O7 -55°; C5-C6-O7-H27 -45°; C5-C6-C8-O9 178°; C6-C8-O9-H29 -39°; hydrogen bond O9-H···O7 2.15 Å	0.066